Computed bonds broken and formed (gas phase, 298.15 K, bond dissociation enthalpies in kcal/mol, ±0.6 kcal/mol):

CC(=O)OCOc1cccc([N+](=O)[O-])c1 + hydrogen chloride (Cl) -> O=[N+]([O-])c1cccc(Cl)c1 + CC(=O)OCO: ΔH -0.2 kcal/mol
  broken: C-O in CC(=O)OCOc1cccc([N+](=O)[O-])c1 100.5, Cl-H in hydrogen chloride (Cl) 103.0
  formed: C-Cl in O=[N+]([O-])c1cccc(Cl)c1 96.2, O-H in CC(=O)OCO 107.5

CC(=O)Oc1cccc(OCC(=O)O)c1 + methane (C) -> COCC(=O)O + phenyl acetate (CC(=O)Oc1ccccc1): ΔH 9.1 kcal/mol
  broken: O-C in CC(=O)Oc1cccc(OCC(=O)O)c1 102.0, C-H in methane (C) 104.7
  formed: O-C in COCC(=O)O 84.7, C-H in phenyl acetate (CC(=O)Oc1ccccc1) 112.9